Enthalpies of homolysis of N#CCC1=CC([N+](=O)[O-])C1, calculated (gas phase, 298.15 K, ±2 kJ/mol)

bond	radicals formed	enthalpy of homolysis (kJ/mol)
C-C	[C]#N + [CH2]C1=CC([N+](=O)[O-])C1	436
C-C	[CH2]C#N + O=[N+]([O-])C1C=[C]C1	406
C-H	N#C[CH]C1=CC([N+](=O)[O-])C1 + [H]	341
C-H	N#CCC1=[C]C([N+](=O)[O-])C1 + [H]	479
C-H	N#CCC1=C[C]([N+](=O)[O-])C1 + [H]	381
C-H	N#CCC1=CC([N+](=O)[O-])[CH]1 + [H]	388
C-N	N#CCC1=C[CH]C1 + O=[N+][O-]	221